Distorted molecules, computed positions (Å), relaxed positions (Å), forces (eV/Å, ±0.009) and work on the way back, half of force times distance (eV). Atoms in the order of the SMILES, hydrogens last

O=[N+]([O-])c1cc(Oc2ccccc2)n[nH]1

Positions:
O1 3.048 2.234 3.587
N2 1.822 2.171 3.610
O3 1.100 2.556 4.513
C4 1.192 1.585 2.465
C5 -0.133 1.356 2.191
C6 -0.072 0.749 0.922
O7 -1.165 0.382 0.231
C8 -1.020 -0.452 -0.872
C9 -1.705 -0.084 -2.018
C10 -1.673 -0.924 -3.125
C11 -0.958 -2.114 -3.080
C12 -0.444 -2.190 -1.931
C13 -0.308 -1.641 -0.803
N14 1.169 0.620 0.464
N15 1.934 1.141 1.438
H16 -0.988 1.585 2.796
H17 -2.254 0.846 -2.028
H18 -2.206 -0.644 -4.021
H19 -0.932 -2.766 -3.942
H20 0.275 -3.395 -1.876
H21 0.218 -1.908 0.102
H22 2.935 1.171 1.361

Relaxed positions:
O1 3.048 2.234 3.587
N2 1.822 2.171 3.610
O3 1.100 2.556 4.513
C4 1.192 1.585 2.465
C5 -0.133 1.356 2.191
C6 -0.072 0.749 0.922
O7 -1.165 0.382 0.231
C8 -1.020 -0.452 -0.872
C9 -1.705 -0.084 -2.018
C10 -1.673 -0.924 -3.125
C11 -0.958 -2.114 -3.080
C12 -0.277 -2.468 -1.918
C13 -0.308 -1.641 -0.803
N14 1.169 0.620 0.464
N15 1.934 1.141 1.438
H16 -0.988 1.585 2.796
H17 -2.254 0.846 -2.028
H18 -2.206 -0.644 -4.021
H19 -0.932 -2.766 -3.942
H20 0.275 -3.395 -1.876
H21 0.218 -1.908 0.102
H22 2.935 1.171 1.361

Forces:
O1 -0.051 0.006 -0.001
N2 0.065 -0.005 0.007
O3 -0.006 0.004 -0.008
C4 -0.013 -0.016 -0.002
C5 0.040 -0.005 -0.001
C6 -0.044 -0.021 -0.020
O7 -0.111 0.213 -0.010
C8 -0.228 1.177 1.149
C9 -0.097 0.113 -0.066
C10 -0.931 0.792 -1.147
C11 -3.957 2.957 -5.481
C12 7.822 -13.028 0.625
C13 -0.916 5.186 5.049
N14 -0.016 -0.006 0.006
N15 0.010 0.004 0.000
H16 -0.017 0.005 0.011
H17 0.010 -0.014 0.003
H18 -0.118 0.187 -0.033
H19 0.297 -0.179 0.469
H20 -1.807 3.028 -0.131
H21 0.072 -0.399 -0.418
H22 -0.002 -0.001 -0.002

Work:
O1 0.000
N2 0.000
O3 0.000
C4 0.000
C5 0.000
C6 0.000
O7 0.000
C8 0.000
C9 0.000
C10 0.000
C11 0.000
C12 2.468
C13 0.000
N14 0.000
N15 0.000
H16 0.000
H17 0.000
H18 0.000
H19 0.000
H20 0.000
H21 0.000
H22 0.000

Sum of the work: 2.468 eV. Energy above the relaxed shape: 2.873 eV

C=C[C@H](C#CC)C[C@@H](C=C)NC(C)=O

Positions:
C1 -0.707 -3.171 -0.277
C2 0.075 -2.018 -0.186
C3 -0.405 -0.817 0.475
C4 -1.666 -0.936 1.207
C5 -2.709 -1.051 1.862
C6 -3.944 -1.206 2.576
C7 -0.570 0.345 -0.514
C8 0.676 0.764 -1.217
C9 0.490 1.853 -2.245
C10 -0.652 2.409 -2.590
N11 1.687 1.246 -0.269
C12 2.833 0.504 0.005
C13 3.751 1.200 0.967
O14 3.035 -0.591 -0.402
H15 -1.710 -3.209 0.165
H16 -0.303 -4.033 -0.790
H17 1.000 -1.999 -0.617
H18 0.363 -0.488 1.184
H19 -4.791 -1.341 1.899
H20 -3.847 -2.061 3.218
H21 -4.110 -0.341 3.223
H22 -1.344 0.042 -1.258
H23 -1.047 1.194 -0.001
H24 1.143 -0.122 -1.725
H25 1.424 2.124 -2.806
H26 -1.600 2.155 -2.135
H27 -0.678 3.211 -3.374
H28 1.582 2.146 0.090
H29 4.655 1.495 0.379
H30 4.037 0.509 1.794
H31 3.337 2.115 1.448

Relaxed positions:
C1 -0.684 -3.175 -0.279
C2 0.039 -2.061 -0.192
C3 -0.413 -0.785 0.477
C4 -1.653 -0.947 1.239
C5 -2.692 -1.059 1.841
C6 -3.941 -1.203 2.585
C7 -0.595 0.356 -0.543
C8 0.692 0.774 -1.244
C9 0.496 1.839 -2.289
C10 -0.657 2.430 -2.604
N11 1.688 1.248 -0.293
C12 2.799 0.536 0.034
C13 3.750 1.217 0.987
O14 3.023 -0.576 -0.414
H15 -1.670 -3.243 0.161
H16 -0.293 -4.046 -0.784
H17 1.035 -2.023 -0.616
H18 0.375 -0.482 1.175
H19 -4.784 -1.321 1.907
H20 -3.904 -2.075 3.236
H21 -4.124 -0.326 3.204
H22 -1.324 0.033 -1.288
H23 -1.018 1.219 -0.024
H24 1.149 -0.094 -1.719
H25 1.403 2.135 -2.804
H26 -1.588 2.170 -2.122
H27 -0.693 3.191 -3.369
H28 1.574 2.169 0.092
H29 4.662 1.463 0.446
H30 4.010 0.516 1.776
H31 3.340 2.123 1.427

Forces:
C1 1.469 2.267 0.204
C2 -4.131 -3.973 0.337
C3 -0.137 1.799 0.724
C4 -2.250 -0.634 1.671
C5 3.033 0.454 -2.231
C6 -0.412 0.367 0.338
C7 -1.705 0.092 -0.477
C8 1.188 -0.011 -0.547
C9 1.490 -0.570 -0.631
C10 -0.836 1.498 -1.054
N11 0.679 -2.504 -0.966
C12 -1.610 2.773 1.498
C13 1.077 0.578 0.591
O14 0.355 -2.011 -1.112
H15 0.587 -0.029 -0.220
H16 -0.152 -0.024 0.031
H17 2.347 0.066 -0.964
H18 0.011 -0.040 0.140
H19 0.088 0.047 0.168
H20 -0.244 -0.506 0.330
H21 -0.188 -0.067 -0.146
H22 0.604 0.030 0.314
H23 0.397 -0.119 0.045
H24 -0.334 0.774 0.427
H25 -0.923 -0.170 0.726
H26 0.077 -0.015 0.031
H27 0.018 -0.953 0.849
H28 -0.021 1.372 0.596
H29 -0.541 -0.282 0.704
H30 -0.073 0.406 -0.834
H31 0.134 -0.615 -0.538

Work:
C1 0.012
C2 0.159
C3 0.030
C4 0.016
C5 0.047
C6 0.001
C7 0.029
C8 0.017
C9 0.022
C10 0.025
N11 0.009
C12 0.093
C13 0.010
O14 -0.011
H15 0.013
H16 -0.001
H17 0.040
H18 -0.001
H19 0.001
H20 0.013
H21 0.002
H22 0.001
H23 0.004
H24 0.011
H25 0.009
H26 0.001
H27 0.012
H28 0.016
H29 0.026
H30 0.010
H31 0.003

Sum of the work: 0.623 eV. Energy above the relaxed shape: 0.622 eV

C#CC/C=N\CO

Positions:
C1 1.730 1.620 2.351
C2 1.044 0.892 1.688
C3 0.221 -0.049 0.926
C4 0.742 0.112 -0.557
N5 0.156 -0.150 -1.651
C6 -1.281 -0.481 -1.481
O7 -1.487 -1.613 -0.713
H8 2.262 2.403 2.921
H9 0.366 -1.003 1.184
H10 -0.738 0.284 0.901
H11 1.866 0.358 -0.744
H12 -1.812 0.319 -1.091
H13 -1.660 -0.595 -2.518
H14 -1.260 -2.396 -1.154

Relaxed positions:
C1 1.680 1.700 2.375
C2 1.028 0.945 1.699
C3 0.270 0.039 0.841
C4 0.785 0.076 -0.583
N5 0.132 -0.131 -1.652
C6 -1.284 -0.448 -1.532
O7 -1.542 -1.578 -0.724
H8 2.245 2.360 2.985
H9 0.355 -0.983 1.213
H10 -0.792 0.280 0.874
H11 1.843 0.305 -0.688
H12 -1.819 0.385 -1.073
H13 -1.674 -0.599 -2.536
H14 -1.229 -2.351 -1.197

Forces:
C1 0.902 1.682 0.987
C2 -0.432 -0.701 0.380
C3 3.386 4.086 -2.980
C4 2.587 -0.536 -0.283
N5 -1.278 0.378 0.706
C6 1.314 -1.384 -2.963
O7 -0.896 1.114 1.742
H8 -0.622 -1.196 -0.779
H9 0.166 -3.536 1.183
H10 -2.981 0.398 0.369
H11 -1.892 -0.263 1.008
H12 -0.867 1.466 1.228
H13 0.071 -0.223 0.562
H14 0.540 -1.288 -1.160

Work:
C1 0.057
C2 -0.013
C3 0.389
C4 0.069
N5 0.019
C6 0.051
O7 0.035
H8 0.006
H9 -0.019
H10 0.075
H11 0.057
H12 0.062
H13 -0.005
H14 0.004

Sum of the work: 0.786 eV. Energy above the relaxed shape: 0.791 eV

O=[N+]([O-])/C=C/[C@H](O)C(F)F

Positions:
O1 -1.037 2.484 1.879
N2 -1.859 1.697 1.279
O3 -2.960 1.641 1.445
C4 -1.298 0.689 0.419
C5 0.020 0.625 0.148
C6 0.527 -0.372 -0.793
O7 -0.487 -1.155 -1.319
C8 1.603 -1.279 -0.130
F9 2.133 -2.079 -0.950
F10 2.635 -0.411 0.371
H11 -2.020 0.057 -0.027
H12 0.625 1.314 0.616
H13 1.093 0.146 -1.635
H14 -0.068 -1.794 -1.968
H15 1.181 -1.747 0.745

Relaxed positions:
O1 -1.065 2.458 1.859
N2 -1.843 1.708 1.290
O3 -3.060 1.717 1.425
C4 -1.319 0.709 0.368
C5 -0.017 0.642 0.132
C6 0.572 -0.358 -0.803
O7 -0.444 -1.185 -1.313
C8 1.608 -1.209 -0.087
F9 2.133 -2.086 -0.984
F10 2.617 -0.426 0.358
H11 -2.084 0.089 -0.065
H12 0.653 1.331 0.628
H13 1.103 0.172 -1.603
H14 -0.050 -1.786 -1.950
H15 1.196 -1.777 0.745

Forces:
O1 -1.437 -1.163 -1.296
N2 10.505 1.186 0.539
O3 -9.604 0.155 1.459
C4 1.959 -0.015 -0.883
C5 -2.936 -0.651 -0.078
C6 2.552 0.015 -1.246
O7 0.184 -1.715 -1.292
C8 -0.876 4.366 2.945
F9 1.355 -2.330 -2.319
F10 -1.244 -1.073 -0.747
H11 -0.597 -0.369 -0.174
H12 1.526 1.218 0.765
H13 -0.550 -0.264 0.902
H14 -0.882 1.214 1.188
H15 0.048 -0.574 0.236

Work:
O1 0.048
N2 0.094
O3 0.472
C4 0.002
C5 0.049
C6 0.064
O7 0.026
C8 0.214
F9 0.048
F10 0.024
H11 0.017
H12 0.036
H13 0.008
H14 0.008
H15 0.009

Sum of the work: 1.117 eV. Energy above the relaxed shape: 1.056 eV

N#CCOC(=N)CC#N

Positions:
N1 0.041 -3.783 1.841
C2 -0.027 -2.910 1.019
C3 -0.083 -1.947 -0.034
O4 0.026 -0.662 0.608
C5 -0.013 0.415 -0.259
N6 -0.177 0.258 -1.474
C7 0.159 1.658 0.507
C8 0.080 2.860 -0.302
N9 0.043 3.745 -1.014
H10 0.743 -2.078 -0.742
H11 -1.019 -1.987 -0.569
H12 -0.168 1.100 -1.998
H13 1.110 1.686 1.084
H14 -0.656 1.694 1.318

Relaxed positions:
N1 0.015 -3.758 1.838
C2 -0.026 -2.937 1.025
C3 -0.081 -1.926 -0.029
O4 0.049 -0.655 0.603
C5 -0.007 0.390 -0.250
N6 -0.160 0.225 -1.490
C7 0.138 1.666 0.548
C8 0.090 2.845 -0.307
N9 0.046 3.750 -1.024
H10 0.724 -2.079 -0.744
H11 -1.027 -1.989 -0.565
H12 -0.181 1.112 -1.983
H13 1.080 1.640 1.093
H14 -0.661 1.713 1.288

Forces:
N1 -0.290 3.362 -3.066
C2 0.348 -4.349 3.778
C3 0.323 1.500 -0.502
O4 0.051 0.695 -0.600
C5 0.276 -1.346 1.326
N6 -0.188 -1.329 -1.105
C7 -0.551 1.048 2.678
C8 0.082 -1.886 1.121
N9 -0.113 1.902 -1.405
H10 -0.204 -0.049 0.114
H11 -0.255 -0.189 -0.238
H12 -0.027 0.926 -0.458
H13 -0.544 -0.269 -0.485
H14 1.091 -0.017 -1.158

Work:
N1 0.050
C2 0.070
C3 0.015
O4 0.005
C5 0.024
N6 0.029
C7 0.065
C8 0.012
N9 0.012
H10 0.002
H11 0.001
H12 0.002
H13 0.012
H14 0.014

Sum of the work: 0.313 eV. Energy above the relaxed shape: 0.324 eV

C=C[C@H](N/C=C\OC)OC

Positions:
C1 -1.201 0.897 -3.220
C2 -0.497 1.464 -2.241
C3 -0.724 1.279 -0.765
N4 0.465 0.888 -0.130
C5 1.067 -0.353 -0.403
C6 1.696 -1.077 0.488
O7 1.781 -0.611 1.767
C8 2.011 -1.700 2.682
O9 -1.780 0.355 -0.601
C10 -2.148 0.131 0.754
H11 -2.029 0.198 -2.965
H12 -0.998 1.066 -4.229
H13 0.306 2.129 -2.502
H14 -1.026 2.254 -0.337
H15 0.495 1.103 0.865
H16 0.958 -0.636 -1.435
H17 2.168 -1.975 0.200
H18 2.160 -1.237 3.646
H19 2.863 -2.286 2.445
H20 1.141 -2.321 2.748
H21 -1.309 -0.293 1.319
H22 -3.006 -0.477 0.780
H23 -2.421 1.105 1.202

Relaxed positions:
C1 -1.219 0.872 -3.212
C2 -0.506 1.461 -2.258
C3 -0.735 1.281 -0.785
N4 0.502 0.930 -0.128
C5 1.045 -0.322 -0.424
C6 1.683 -1.069 0.479
O7 1.810 -0.620 1.771
C8 1.996 -1.667 2.705
O9 -1.778 0.344 -0.611
C10 -2.127 0.164 0.743
H11 -2.031 0.204 -2.966
H12 -1.000 1.052 -4.255
H13 0.311 2.128 -2.502
H14 -1.042 2.240 -0.347
H15 0.507 1.118 0.863
H16 0.971 -0.652 -1.448
H17 2.166 -2.004 0.231
H18 2.133 -1.205 3.677
H19 2.884 -2.253 2.457
H20 1.128 -2.327 2.732
H21 -1.316 -0.301 1.308
H22 -2.994 -0.491 0.762
H23 -2.390 1.117 1.213

Forces:
C1 -1.177 -1.099 1.903
C2 -0.269 -0.093 -0.332
C3 -0.823 0.059 -0.556
N4 1.442 -0.033 1.574
C5 -1.452 1.402 -1.421
C6 -0.098 0.434 0.306
O7 0.579 -1.106 0.671
C8 -0.698 1.544 0.392
O9 -0.538 -0.387 0.007
C10 1.248 1.768 -0.166
H11 0.739 0.666 -0.268
H12 0.360 0.314 -1.345
H13 0.283 0.223 0.102
H14 0.130 -0.276 -0.001
H15 -0.004 -0.041 -0.403
H16 0.216 -0.366 -0.095
H17 0.588 -0.889 0.092
H18 0.109 0.079 0.249
H19 0.848 -0.404 -0.526
H20 -0.540 -0.457 -0.116
H21 -0.259 -0.119 -0.014
H22 -0.806 -0.919 -0.128
H23 0.123 -0.302 0.077

Work:
C1 0.032
C2 0.004
C3 0.010
N4 0.028
C5 0.053
C6 0.001
O7 0.015
C8 0.035
O9 0.002
C10 0.043
H11 0.001
H12 0.015
H13 0.001
H14 0.001
H15 0.000
H16 0.005
H17 0.014
H18 0.004
H19 -0.001
H20 0.006
H21 0.001
H22 0.003
H23 0.001

Sum of the work: 0.272 eV. Energy above the relaxed shape: 0.266 eV